Tautomeric equilibria (computed, gas phase, 298.15 K, ±1.9 to 4 kJ/mol)

| tautomer A | tautomer B | ΔH (A to B) (kJ/mol) | ΔG (A to B) (kJ/mol) | B at equilibrium (%) |
| --- | --- | --- | --- | --- |
| C=C(O)C(O)c1cccs1 | CC(=O)C(O)c1cccs1 | -56 | -59 | >99 |
| CC(O)C(=O)c1cccs1 | CC(=O)C(O)c1cccs1 | 13 | 11 | 1 |
| CC(O)=C(O)c1cccs1 | CC(=O)C(O)c1cccs1 | -26 | -28 | >99 |
| CC(=O)OCC(O)CC(=N)O | CC(=O)OCC(O)CC(N)=O | -58 | -59 | >99 |
| C=C(O)OCC(O)CC(=N)O | CC(=O)OCC(O)CC(N)=O | -173 | -174 | >99 |
| C=C(O)OCC(O)C=C(N)O | CC(=O)OCC(O)CC(N)=O | -220 | -219 | >99 |
| CC(=O)OCC(O)C=C(N)O | CC(=O)OCC(O)CC(N)=O | -93 | -92 | >99 |
| C=CC(OC(=C)O)c1ccc(C)cc1 | C=CC(OC(C)=O)c1ccc(C)cc1 | -112 | -115 | >99 |
| C=C(O)c1ccncc1S(C)(=O)=O | CC(=O)c1ccncc1S(C)(=O)=O | -41 | -45 | >99 |
| C=C1NC(SC2(C(=N)O)CCC(OC(F)(F)F)C(O)S2)=CS1 | Cc1nc(SC2(C(N)=O)CCC(OC(F)(F)F)C(O)S2)cs1 | -166 | -164 | >99 |
| C=C1N=CC=C([N+](=O)[O-])N1 | Cc1nccc([N+](=O)[O-])n1 | -98 | -100 | >99 |
| C=C1N=C([N+](=O)[O-])C=CN1 | Cc1nccc([N+](=O)[O-])n1 | -94 | -95 | >99 |